Calculated bonds broken and formed (gas phase, 298.15 K, bond dissociation enthalpies in kcal/mol, ±0.6 kcal/mol)

COC(=O)c1cccc(S(=O)(=O)NCF)c1 + hydrogen sulfide, S → FCS + COC(=O)c1cccc(S(N)(=O)=O)c1; broken C-N in COC(=O)c1cccc(S(=O)(=O)NCF)c1 95.3, S-H in hydrogen sulfide, S 90.9; formed C-S in FCS 75.8, N-H in COC(=O)c1cccc(S(N)(=O)=O)c1 106.0; ΔH 186.2 - 181.8 = 4.4 kcal/mol